**Conformers (calculated, gas phase, atoms numbered as in the SMILES, hydrogens last, ±0.004 eV)**

**CS(=O)(=O)CC(=O)OC(=O)CS**

conformer,shape,relative energy (eV)
1,C1-S2-C5-C6 -85°; S2-C5-C6-O7 -107°; C5-C6-O8-C9 -163°; C6-O8-C9-O10 -122°; O8-C9-C11-S12 78°,0.000
2,C1-S2-C5-C6 -56°; S2-C5-C6-O7 111°; C5-C6-O8-C9 -34°; C6-O8-C9-O10 -24°; O8-C9-C11-S12 162°,0.016
3,C1-S2-C5-C6 56°; S2-C5-C6-O7 -106°; C5-C6-O8-C9 -115°; C6-O8-C9-O10 2°; O8-C9-C11-S12 -61°,0.033
4,C1-S2-C5-C6 76°; S2-C5-C6-O7 -74°; C5-C6-O8-C9 -167°; C6-O8-C9-O10 -114°; O8-C9-C11-S12 -163°,0.048
5,C1-S2-C5-C6 69°; S2-C5-C6-O7 -72°; C5-C6-O8-C9 56°; C6-O8-C9-O10 8°; O8-C9-C11-S12 158°,0.098

**CC[C@]1(OC(=O)[C@H]2CCCSC2)C[C@H]2CCN[C@@H]2SCO1**

conformer,shape,relative energy (eV)
1,C1-C2-C3-O4 -54°; C2-C3-O4-C5 -63°; C3-O4-C5-O6 -1°; O4-C5-C7-C8 169°; C5 on C7 equatorial,0.000
2,C1-C2-C3-O4 -63°; C2-C3-O4-C5 178°; C3-O4-C5-O6 -4°; O4-C5-C7-C8 -170°; C5 on C7 axial,0.031
3,C1-C2-C3-O4 -179°; C2-C3-O4-C5 -69°; C3-O4-C5-O6 -2°; O4-C5-C7-C8 140°; C5 on C7 equatorial,0.041
4,C1-C2-C3-O4 -178°; C2-C3-O4-C5 -69°; C3-O4-C5-O6 2°; O4-C5-C7-C8 78°; C5 on C7 equatorial,0.044
5,C1-C2-C3-O4 -178°; C2-C3-O4-C5 -69°; C3-O4-C5-O6 1°; O4-C5-C7-C8 -38°; C5 on C7 equatorial,0.079

**CC[C@]1(OC(=O)[C@H]2CCCSC2)C[C@@H]2CCN[C@H]2SCO1**

conformer,shape,relative energy (eV)
1,C1-C2-C3-O4 -46°; C2-C3-O4-C5 -57°; C3-O4-C5-O6 0°; O4-C5-C7-C8 -80°; C5 on C7 equatorial,0.000
2,C1-C2-C3-O4 59°; C2-C3-O4-C5 -178°; C3-O4-C5-O6 11°; O4-C5-C7-C8 71°; C5 on C7 equatorial,0.079
3,C1-C2-C3-O4 59°; C2-C3-O4-C5 -175°; C3-O4-C5-O6 5°; O4-C5-C7-C8 163°; C5 on C7 equatorial,0.089
4,C1-C2-C3-O4 70°; C2-C3-O4-C5 -91°; C3-O4-C5-O6 7°; O4-C5-C7-C8 71°; C5 on C7 equatorial,0.109
5,C1-C2-C3-O4 43°; C2-C3-O4-C5 60°; C3-O4-C5-O6 -7°; O4-C5-C7-C8 -63°; C5 on C7 equatorial,0.143